**Geometry, calculated (isolated molecules, Å, at the energy minimum)**

15
C4H9NO
H -0.32 1.64 2.26
H -0.58 -1.56 0.42
C -0.60 1.00 1.42
C 0.58 0.13 1.01
H 1.05 -1.38 -2.38
H 1.07 -1.59 -0.22
H -1.42 0.36 1.76
H -0.14 -0.23 -3.24
N -0.31 -0.34 -1.22
H 1.37 0.77 0.61
O -1.03 1.87 0.39
H 0.98 -0.37 1.90
C 0.21 -0.94 -0.00
C 0.23 -0.67 -2.32
H -1.11 1.33 -0.40
SMILES: C=NCCCO

32
C14H14N2OS
C -0.67 -3.20 -0.21
H 1.05 1.76 -3.01
H 1.23 -1.22 -0.22
H -1.68 -5.06 0.02
O 2.59 2.54 0.23
C -1.19 0.76 -1.58
H 2.34 2.57 -2.09
H 2.14 2.83 2.49
C 0.06 0.36 -1.04
S 1.38 -0.08 2.29
C -2.22 -0.14 -1.66
C 1.79 1.64 -2.22
C 0.83 1.47 1.45
C 1.42 1.13 3.66
H 2.49 0.85 -2.50
H 2.36 1.13 4.20
H -0.24 1.43 1.25
N -2.95 -3.67 -0.84
H 0.60 0.96 4.35
C -3.08 -2.44 -1.25
C 1.60 1.82 0.20
C -0.80 -1.86 -0.66
C -2.04 -1.47 -1.20
H -1.31 1.78 -1.92
C -1.75 -4.04 -0.32
H -3.18 0.15 -2.07
C 1.21 2.30 2.69
H -4.04 -2.15 -1.67
H 0.26 -3.54 0.21
C 0.26 -0.92 -0.60
N 1.11 1.32 -0.98
H 0.45 3.01 3.00
SMILES: CN(C(=O)[C@@H]1CCS1)c1ccc2cnccc2c1